# Tautomers (computed, gas phase, 298.15 K, from a machine-learned potential, ±1.7 kJ/mol)

tautomer A: tautomer B | ΔH (A to B) (kJ/mol) | ΔG (A to B) (kJ/mol)
CC(=O)OC(F)(F)F: C=C(O)OC(F)(F)F | 102.4 | 102.8
C=CCC(C)CC(C)=O: C=CCC(C)C=C(C)O | 46.3 | 48.1
C=CCC(C)CC(C)=O: C=CCC(C)CC(=C)O | 49.5 | 52.5